# Acidities (computed, gas phase, 298.15 K, ±0.4 kcal/mol)

## OB(O)C1=NNCC1

| ion formed | atom | deprotonation enthalpy (kcal/mol) |
| --- | --- | --- |
| [O-]B(O)C1=NNCC1 | O | 356.8 |
| OB(O)C1=N[N-]CC1 | N | 359.9 |

## OCC1=NNCC1

| ion formed | atom | deprotonation enthalpy (kcal/mol) |
| --- | --- | --- |
| OCC1=N[N-]CC1 | N | 368.2 |
| [O-]CC1=NNCC1 | O | 371.1 |

## SC1=NNCC1

| ion formed | atom | deprotonation enthalpy (kcal/mol) |
| --- | --- | --- |
| [S-]C1=NNCC1 | S | 339.4 |
| SC1=N[N-]CC1 | N | 364.9 |

## C#CCn1cccc1

| ion formed | atom | deprotonation enthalpy (kcal/mol) |
| --- | --- | --- |
| [C-]#CCn1cccc1 | C | 371.9 |

## C#Cn1cccc1

| ion formed | atom | deprotonation enthalpy (kcal/mol) |
| --- | --- | --- |
| [C-]#Cn1cccc1 | C | 368.4 |